# Reaction enthalpies from bond strengths (computed, isolated molecules, 298.15 K, bond dissociation enthalpies in kJ/mol, ±3 kJ/mol)

O=C(O)c1oc(NCc2ccccc2)c2ccccc12 + methane, C → Cc1oc(NCc2ccccc2)c2ccccc12 + formic acid, O=CO; broken C-C in O=C(O)c1oc(NCc2ccccc2)c2ccccc12 454.3, C-H in methane, C 438.0; formed C-C in Cc1oc(NCc2ccccc2)c2ccccc12 428.9, C-H in formic acid, O=CO 411.6; ΔH 892.3 - 840.5 = 51.8 kJ/mol